# Conformers (computed, isolated molecules, atoms numbered as in the SMILES, hydrogens last, ±0.4 kJ/mol)

## CS(=O)(=O)C[C@@](O)(C#N)c1ccc(Cl)cc1

conformer  shape                                                                                                     ΔE (kJ/mol)
1          C1-S2-C5-C6 -87°; S2-C5-C6-O7 -60°; C5-C6-O7-H22 51°; C5-C6-C10-C11 96°; hydrogen bond O7-H···O3 1.88 Å   0.0
2          C1-S2-C5-C6 82°; S2-C5-C6-O7 62°; C5-C6-O7-H22 -46°; C5-C6-C10-C11 113°; hydrogen bond O7-H···O4 1.88 Å   7.2
3          C1-S2-C5-C6 154°; S2-C5-C6-O7 -65°; C5-C6-O7-H22 53°; C5-C6-C10-C11 -76°; hydrogen bond O7-H···O4 1.90 Å  14.0

## CS(=O)(=O)C[C@@](O)(C#N)c1ccc([N+](=O)[O-])cc1

conformer  shape                                                                                                                            ΔE (kJ/mol)
1          C1-S2-C5-C6 -86°; S2-C5-C6-O7 -59°; C5-C6-O7-H24 50°; C5-C6-C10-C11 97°; C12-C13-N14-O15 180°; hydrogen bond O7-H···O4 1.87 Å    0.0
2          C1-S2-C5-C6 83°; S2-C5-C6-O7 62°; C5-C6-O7-H24 -46°; C5-C6-C10-C11 -65°; C12-C13-N14-O15 2°; hydrogen bond O7-H···O4 1.87 Å      8.9
3          C1-S2-C5-C6 154°; S2-C5-C6-O7 -65°; C5-C6-O7-H24 53°; C5-C6-C10-C11 101°; C12-C13-N14-O15 -178°; hydrogen bond O7-H···O3 1.89 Å  13.3
4          C1-S2-C5-C6 -158°; S2-C5-C6-O7 68°; C5-C6-O7-H24 -50°; C5-C6-C10-C11 116°; C12-C13-N14-O15 2°; hydrogen bond O7-H···O4 1.90 Å    14.6

## C[S@@](=O)[C@](C)(O)C#N

conformer  shape                                                               ΔE (kJ/mol)
1          C1-S2-C4-C5 50°; S2-C4-O6-H15 -36°; hydrogen bond O6-H···O3 1.99 Å  0.0
2          C1-S2-C4-C5 -48°; S2-C4-O6-H15 50°; hydrogen bond O6-H···O3 2.25 Å  5.2
3          C1-S2-C4-C5 -169°; S2-C4-O6-H15 78°                                 10.7
4          C1-S2-C4-C5 -173°; S2-C4-O6-H15 161°                                12.2

## C[S@@](=O)[C@@](O)(C#N)CC1CCC1

conformer  shape                                                                                                     ΔE (kJ/mol)
1          C1-S2-C4-O5 -71°; S2-C4-O5-H16 -34°; S2-C4-C8-C9 176°; C4-C8-C9-C10 -73°; hydrogen bond O5-H···O3 1.93 Å  0.0
2          C1-S2-C4-O5 -70°; S2-C4-O5-H16 -35°; S2-C4-C8-C9 -69°; C4-C8-C9-C10 -76°; hydrogen bond O5-H···O3 1.94 Å  0.9
3          C1-S2-C4-O5 -78°; S2-C4-O5-H16 -26°; S2-C4-C8-C9 56°; C4-C8-C9-C10 -84°; hydrogen bond O5-H···O3 1.85 Å   3.4
4          C1-S2-C4-O5 -154°; S2-C4-O5-H16 42°; S2-C4-C8-C9 174°; C4-C8-C9-C10 180°; hydrogen bond O5-H···O3 2.07 Å  6.2
5          C1-S2-C4-O5 -153°; S2-C4-O5-H16 41°; S2-C4-C8-C9 177°; C4-C8-C9-C10 -73°; hydrogen bond O5-H···O3 2.07 Å  6.6

## C[S@@](=O)[C@@](O)(C#N)CCN

conformer  shape                                                                                                                           ΔE (kJ/mol)
1          C1-S2-C4-O5 -46°; S2-C4-O5-H14 -136°; S2-C4-C8-C9 174°; C4-C8-C9-N10 -67°; C8-C9-N10-H19 -74°; hydrogen bond O5-H···N10 1.80 Å  0.0
2          C1-S2-C4-O5 -120°; S2-C4-O5-H14 15°; S2-C4-C8-C9 -78°; C4-C8-C9-N10 56°; C8-C9-N10-H19 71°; hydrogen bond O5-H···O3 1.75 Å      6.1
3          C1-S2-C4-O5 -72°; S2-C4-O5-H14 -33°; S2-C4-C8-C9 177°; C4-C8-C9-N10 -177°; C8-C9-N10-H19 -171°; hydrogen bond O5-H···O3 1.91 Å  10.3
4          C1-S2-C4-O5 -71°; S2-C4-O5-H14 -35°; S2-C4-C8-C9 -68°; C4-C8-C9-N10 -178°; C8-C9-N10-H19 69°; hydrogen bond O5-H···O3 1.94 Å    12.8

## C[S@@](=O)[C@](O)(C#N)CCN

conformer  shape                                                                                                                                                            ΔE (kJ/mol)
1          C1-S2-C4-O5 69°; S2-C4-O5-H14 91°; S2-C4-C8-C9 -63°; C4-C8-C9-N10 -61°; C8-C9-N10-H19 166°; hydrogen bond O5-H···N10 1.81 Å                                      0.0
2          C1-S2-C4-O5 -178°; S2-C4-O5-H14 90°; S2-C4-C8-C9 -56°; C4-C8-C9-N10 -42°; C8-C9-N10-H19 -137°; hydrogen bond O5-H···N10 1.81 Å; hydrogen bond N10-H···O3 2.16 Å  8.2
3          C1-S2-C4-O5 68°; S2-C4-O5-H14 177°; S2-C4-C8-C9 -151°; C4-C8-C9-N10 -38°; C8-C9-N10-H19 180°; hydrogen bond O5-H···N10 1.98 Å                                    15.7
4          C1-S2-C4-O5 -73°; S2-C4-O5-H14 -35°; S2-C4-C8-C9 177°; C4-C8-C9-N10 77°; C8-C9-N10-H19 178°; hydrogen bond O5-H···O3 1.95 Å; hydrogen bond N10-H···O5 2.27 Å     17.1
5          C1-S2-C4-O5 -73°; S2-C4-O5-H14 -34°; S2-C4-C8-C9 172°; C4-C8-C9-N10 176°; C8-C9-N10-H19 -75°; hydrogen bond O5-H···O3 1.96 Å                                     18.7